# Calculated geometry of S/C=C/C=C\C=C\c1ccco1, C10H10OS (gas phase, Å, at the energy minimum)

Rotational constants (GHz): 1.934, 0.246, 0.218

22
S/C=C/C=C\C=C\c1ccco1
H -0.15 -0.10 3.78
C -1.40 -1.17 2.39
C 1.93 1.62 -2.78
H -3.42 -2.89 1.75
C 0.43 0.34 -3.78
H -0.24 -0.23 -4.41
C 0.39 0.33 0.41
H 1.23 1.05 2.25
C -2.13 -1.79 3.33
C 1.21 1.02 -0.40
H 1.78 1.50 -5.02
C -0.33 -0.26 2.73
C 1.44 1.20 -4.05
O 0.25 0.19 -2.44
H -1.93 -1.61 4.38
S -3.45 -2.91 3.09
H -0.36 -0.31 -0.04
H 2.74 2.31 -2.58
H -1.61 -1.36 1.34
C 1.18 0.98 -1.83
C 0.46 0.40 1.85
H 1.97 1.66 0.03